Calculated geometry and vibrations (isolated molecules, Å, at the energy minimum)

COC(=O)CC(=O)Oc1ccccc1, C10H10O4:

24
C10H10O4
C -0.776 1.940 2.709
O 2.054 -0.215 0.484
H 2.197 -1.718 -1.603
H 1.033 -0.722 -2.495
C -0.959 -4.088 -2.143
H -0.677 -0.010 1.777
C 1.236 -1.211 -1.544
C -0.004 3.777 1.355
H 0.187 4.833 1.228
C -0.496 1.051 1.679
C 0.160 -2.238 -1.279
H -0.686 -4.718 -1.301
H -0.959 -4.657 -3.065
C 0.284 2.896 0.317
H -0.750 3.987 3.354
H -1.935 -3.648 -1.961
H -1.187 1.569 3.636
O -0.477 -2.323 -0.263
C 1.269 -0.215 -0.418
C 0.034 1.548 0.500
H 0.695 3.240 -0.620
O 0.022 -3.058 -2.327
C -0.530 3.301 2.550
O 0.264 0.680 -0.569

Frequencies (harmonic, cm-1): 19, 28, 37, 70, 107, 143, 150, 170, 256, 267, 336, 392, 417, 419, 502, 529, 598, 609, 624, 694, 706, 759, 789, 838, 845, 916, 929, 953, 983, 984, 1004, 1021, 1042, 1045, 1093, 1167, 1172, 1183, 1187, 1215, 1233, 1241, 1298, 1323, 1348, 1377, 1459, 1481, 1492, 1498, 1509, 1530, 1645, 1650, 1799, 1832, 3069, 3093, 3152, 3154, 3185, 3187, 3196, 3204, 3211, 3215
Zero-point energy: 488 kJ/mol
Entropy at 298.15 K (vibrations below 60 cm^-1 counted as 60): 481.1 J/(mol K)
Rotational constants (GHz): 1.893, 0.321, 0.303

O=C(O)CCCBr, C4H7BrO2:

14
C4H7BrO2
C -0.087 -0.082 0.933
H -0.000 1.761 -0.156
H 2.686 -1.630 1.103
H -1.347 1.117 -2.089
H -0.696 -0.984 1.000
H -1.617 1.304 0.371
C -0.685 0.919 -0.040
H -0.045 0.334 1.940
C -0.941 0.362 -1.425
O 1.789 -1.433 1.400
H -0.051 -0.075 -1.863
Br -2.278 -1.061 -1.393
C 1.312 -0.489 0.565
O 1.962 -0.044 -0.346

Frequencies (harmonic, cm-1): 40, 52, 163, 190, 294, 373, 482, 523, 578, 637, 657, 783, 860, 905, 989, 1017, 1114, 1138, 1191, 1202, 1281, 1309, 1334, 1400, 1433, 1466, 1475, 1494, 1812, 3050, 3063, 3100, 3107, 3116, 3184, 3773
Zero-point energy: 291 kJ/mol
Entropy at 298.15 K (vibrations below 60 cm^-1 counted as 60): 378.7 J/(mol K)
Rotational constants (GHz): 3.661, 0.759, 0.719

C=C[C@H]1CC[C@H](COC)C1, C9H16O:

26
C9H16O
H -0.901 -3.853 1.275
H 0.490 3.144 -1.639
C 0.939 0.128 1.142
H -2.209 -1.274 0.575
H 1.302 2.206 0.645
C 1.228 2.068 -3.272
H -1.110 0.649 1.632
H 1.535 1.114 -3.680
H -1.210 1.808 -0.361
C 0.681 1.038 -1.055
H -0.640 -1.860 -0.007
H 1.289 2.929 -3.922
H -2.477 -3.271 1.854
H 2.572 1.131 0.058
H -1.194 -3.670 3.018
O -0.911 -1.927 2.037
C -1.398 -3.247 2.039
H 1.371 -0.838 0.869
H -1.369 0.279 -1.205
C -1.134 -1.294 0.797
C 0.793 2.171 -2.017
H 1.157 0.290 2.195
C 1.499 1.214 0.228
H 1.012 0.120 -1.549
C -0.575 0.109 0.850
C -0.741 0.833 -0.507

Frequencies (harmonic, cm-1): 18, 78, 92, 119, 149, 172, 238, 265, 317, 333, 379, 462, 480, 557, 643, 680, 810, 859, 894, 903, 931, 970, 976, 998, 1011, 1020, 1025, 1069, 1110, 1136, 1141, 1171, 1185, 1214, 1226, 1237, 1262, 1276, 1290, 1306, 1313, 1321, 1335, 1341, 1364, 1383, 1426, 1467, 1481, 1490, 1496, 1500, 1508, 1513, 1526, 1693, 2951, 2991, 2994, 3020, 3030, 3040, 3042, 3045, 3064, 3088, 3100, 3116, 3126, 3139, 3143, 3234
Zero-point energy: 618 kJ/mol
Entropy at 298.15 K (vibrations below 60 cm^-1 counted as 60): 431.0 J/(mol K)
Rotational constants (GHz): 3.518, 0.564, 0.531

C=C[C@H]1CC[C@@H](COC)C1, C9H16O:

26
C9H16O
C -1.331 0.934 0.114
H 0.444 -0.352 -2.291
C 3.303 1.107 0.759
H -2.237 -0.779 -0.816
H 3.284 1.477 1.780
H -2.262 1.500 0.125
H -3.879 -2.015 0.448
O 1.979 0.798 0.397
H 2.509 -0.635 -0.986
H -1.076 1.347 -1.985
H 0.128 2.148 -0.979
C -0.451 1.233 -1.098
H 0.433 -1.154 0.584
H 2.323 1.011 -1.622
C -2.119 -1.191 1.258
H -1.524 -1.060 2.159
H -0.784 1.154 1.033
H -0.173 -2.073 -0.794
C 1.906 0.281 -0.915
H 3.944 0.221 0.710
C -3.265 -1.867 1.326
H 3.723 1.877 0.104
C 0.459 -0.010 -1.254
C -0.155 -1.086 -0.334
H -3.619 -2.287 2.257
C -1.559 -0.578 0.020

Frequencies (harmonic, cm-1): 32, 71, 92, 110, 159, 202, 236, 267, 319, 344, 364, 445, 532, 593, 641, 678, 790, 851, 896, 925, 929, 942, 970, 988, 1003, 1022, 1042, 1067, 1113, 1117, 1163, 1172, 1180, 1194, 1229, 1240, 1248, 1273, 1284, 1302, 1320, 1335, 1343, 1347, 1366, 1389, 1417, 1467, 1480, 1488, 1492, 1499, 1508, 1511, 1526, 1693, 2965, 2992, 3002, 3016, 3041, 3043, 3046, 3047, 3057, 3098, 3102, 3109, 3128, 3138, 3143, 3233
Zero-point energy: 618 kJ/mol
Entropy at 298.15 K (vibrations below 60 cm^-1 counted as 60): 430.0 J/(mol K)
Rotational constants (GHz): 2.583, 0.685, 0.642

N#Cc1ccc2c(O)c[nH]c2c1, C9H6N2O:

18
C9H6N2O
C -0.124 0.298 0.758
C 0.293 -0.568 -1.483
C -0.578 -0.366 -0.404
H -0.048 -1.076 -2.373
C -2.276 -0.250 1.078
N 4.472 1.404 -0.079
C -1.943 -0.701 -0.169
H 1.537 1.278 1.755
C 1.181 0.769 0.870
H -3.208 -0.310 1.613
H 2.287 -0.243 -2.194
C 1.588 -0.106 -1.382
C 2.025 0.557 -0.213
N -1.165 0.357 1.642
H -1.139 0.780 2.549
H -3.582 -1.492 -0.740
C 3.378 1.024 -0.139
O -2.700 -1.355 -1.090

Frequencies (harmonic, cm-1): 84, 134, 195, 213, 227, 244, 246, 386, 415, 419, 493, 496, 539, 606, 620, 640, 655, 749, 767, 778, 801, 831, 879, 955, 971, 1088, 1100, 1149, 1161, 1220, 1272, 1287, 1333, 1372, 1386, 1481, 1499, 1538, 1607, 1631, 1674, 2276, 3202, 3203, 3217, 3262, 3700, 3854
Zero-point energy: 346 kJ/mol
Entropy at 298.15 K (vibrations below 60 cm^-1 counted as 60): 402.2 J/(mol K)
Rotational constants (GHz): 2.654, 0.591, 0.483

N#CCCNC(=O)[C@H](N)c1cccs1, C9H11N3OS:

25
C9H11N3OS
C 0.181 1.210 0.529
H 0.950 0.616 3.226
C 0.749 1.135 -0.896
C 0.952 -1.450 2.917
H -1.393 0.979 2.630
H -0.094 -0.299 4.316
O 0.392 2.187 1.230
N 1.475 -2.421 2.570
H -0.609 -0.653 0.347
H 1.270 2.583 -2.236
H 1.789 0.810 -0.749
H -1.656 -0.759 2.420
H -0.447 -2.955 -2.985
H 0.848 3.146 -0.749
H -2.266 -1.322 -3.946
S -1.293 0.536 -2.707
N -0.499 0.131 0.967
H 1.220 -1.680 -1.386
C -0.924 0.041 2.343
N 0.627 2.465 -1.466
C -1.476 -1.075 -3.256
C 0.084 0.115 -1.767
C 0.254 -0.219 3.287
C 0.384 -1.216 -1.890
C -0.518 -1.905 -2.748

Frequencies (harmonic, cm-1): 24, 32, 51, 72, 82, 130, 157, 179, 241, 288, 309, 352, 369, 376, 407, 462, 494, 532, 564, 585, 616, 650, 718, 723, 765, 794, 821, 853, 872, 881, 905, 920, 930, 1015, 1062, 1078, 1097, 1104, 1137, 1176, 1237, 1242, 1268, 1273, 1299, 1337, 1364, 1373, 1404, 1406, 1480, 1481, 1485, 1566, 1574, 1635, 1737, 2296, 2961, 3074, 3082, 3125, 3142, 3199, 3224, 3252, 3504, 3600, 3619
Zero-point energy: 515 kJ/mol
Entropy at 298.15 K (vibrations below 60 cm^-1 counted as 60): 497.3 J/(mol K)
Rotational constants (GHz): 0.945, 0.407, 0.329